Calculated positions (pm), relaxed molecules. Atoms in the order of the SMILES, hydrogens last

CN(C)c1ncccc1-c1cccs1:

26
CN(C)c1ncccc1-c1cccs1
C -137.7 212.6 173.6
N -81.3 93.3 113.0
C -158.4 -25.3 148.3
C -45.7 105.1 -21.7
N -87.4 213.5 -86.9
C -54.7 227.6 -215.8
C 18.6 134.1 -286.5
C 65.9 23.3 -217.1
C 36.7 6.9 -82.3
C 97.3 -105.6 -9.9
C 115.1 -233.2 -57.2
C 186.6 -316.8 32.5
C 222.5 -251.0 146.5
S 168.5 -88.5 146.4
H -143.8 195.3 281.0
H -237.5 235.7 135.2
H -73.4 298.0 154.5
H -264.5 -11.4 123.9
H -121.9 -112.7 95.2
H -149.1 -43.8 255.1
H -90.2 318.0 -263.5
H 41.6 149.3 -390.8
H 130.3 -48.7 -265.8
H 76.8 -265.5 -152.9
H 209.3 -420.6 13.6
H 276.2 -289.7 231.5

CC(=O)CC1=C[C@H]1[Si](C)(C)C:

27
CC(=O)CC1=C[C@H]1[Si](C)(C)C
C 163.4 -62.3 -318.6
C 233.7 -22.3 -191.7
O 310.6 70.7 -186.5
C 203.6 -106.0 -68.0
C 58.7 -124.7 -47.1
C -45.5 -197.3 -24.4
C -72.5 -47.2 -36.8
Si -109.5 60.2 111.3
C -51.9 234.4 75.6
C -293.3 61.4 145.9
C -17.2 -9.5 258.0
H 202.8 -5.4 -402.1
H 56.5 -42.9 -307.7
H 174.9 -169.2 -336.2
H 248.3 -54.7 17.2
H 252.4 -203.2 -79.2
H -90.6 -293.2 -6.8
H -115.8 -15.0 -132.0
H 55.2 236.8 54.5
H -70.9 300.9 160.0
H -103.5 275.7 -11.2
H -329.4 -38.7 169.8
H -349.2 97.1 59.2
H -317.2 126.6 230.0
H 90.3 -11.3 239.9
H -48.8 -111.7 279.7
H -34.9 50.7 347.3

O=C(O)[C@H](NS)c1ccncc1:

20
O=C(O)[C@H](NS)c1ccncc1
O -110.5 211.4 130.5
C -142.5 109.6 74.9
O -248.8 99.2 -6.2
C -66.6 -22.1 85.2
N 13.9 -31.2 205.5
S -70.5 -33.0 352.6
C 22.3 -38.0 -36.1
C 102.4 66.6 -81.1
C 185.4 45.1 -190.4
N 193.0 -70.8 -256.2
C 115.8 -170.4 -212.1
C 29.8 -159.2 -103.4
H -289.2 186.7 -11.1
H -139.8 -102.7 87.3
H 88.0 37.5 206.0
H -124.2 90.6 353.5
H 100.2 163.5 -33.0
H 248.5 124.8 -227.2
H 122.8 -263.7 -266.4
H -30.0 -243.7 -72.2

O=CCC(=O)/C=C(\O)CO:

18
O=CCC(=O)/C=C(\O)CO
O -240.0 313.3 39.8
C -139.6 269.9 90.4
C -17.1 229.9 11.1
C 29.5 93.3 55.4
O 69.3 79.6 172.1
C 22.4 -16.4 -37.3
C 60.4 -140.9 2.3
O 105.2 -168.0 123.7
C 56.6 -262.3 -85.8
O -0.9 -239.4 -212.1
H -130.9 256.4 199.4
H 62.3 300.7 36.0
H -39.6 235.0 -95.1
H -11.3 -1.1 -138.4
H 104.2 -81.7 173.0
H 159.2 -294.8 -102.8
H 6.1 -342.1 -30.7
H -95.8 -231.3 -201.4

Sc1ccc(-c2ccncc2)cc1:

22
Sc1ccc(-c2ccncc2)cc1
S -260.7 336.9 227.3
C -168.0 213.5 142.4
C -29.8 211.7 161.2
C 48.0 116.3 97.3
C -9.6 20.8 13.2
C 73.2 -81.3 -53.8
C 43.9 -126.0 -182.7
C 124.3 -223.1 -240.9
N 230.1 -278.2 -181.0
C 257.9 -234.9 -57.8
C 183.9 -138.4 9.1
C -148.0 24.1 -5.2
C -226.6 118.9 58.5
H -380.3 301.5 179.4
H 16.9 285.2 225.3
H 155.3 117.4 111.6
H -38.9 -84.3 -238.2
H 102.8 -258.3 -341.0
H 343.6 -280.3 -9.7
H 210.9 -110.1 109.8
H -195.3 -50.0 -68.2
H -333.7 118.4 43.5

COc1ccc(CC(=O)/N=C\[S@](C)=O)cc1:

29
COc1ccc(CC(=O)/N=C\[S@](C)=O)cc1
C -73.8 -302.5 -268.9
O -164.9 -204.2 -223.1
C -111.7 -87.5 -179.2
C 22.9 -53.6 -189.9
C 66.9 68.4 -138.6
C -20.5 156.4 -76.1
C 30.6 278.7 -4.3
C 60.4 238.7 138.6
O -10.7 263.4 233.1
N 183.3 171.0 154.1
C 188.5 46.1 170.4
S 49.0 -70.9 169.6
C 25.8 -61.4 348.1
O 111.1 -201.9 139.3
C -155.7 121.8 -68.6
C -201.3 1.9 -120.1
H -21.7 -269.3 -358.8
H -1.2 -327.2 -191.2
H -133.6 -389.9 -292.2
H 93.9 -120.5 -235.5
H 171.9 93.5 -146.0
H -44.5 357.4 -1.3
H 121.5 316.3 -51.1
H 283.7 -6.0 182.1
H -7.1 39.4 372.7
H 119.3 -86.5 397.7
H -50.7 -134.7 372.6
H -225.3 188.9 -19.8
H -305.6 -25.8 -114.0

CS[C@@H]1CC[C@@H](OC(F)(F)F)CC1:

26
CS[C@@H]1CC[C@@H](OC(F)(F)F)CC1
C 69.6 -342.2 -210.1
S 133.7 -175.1 -229.5
C 22.5 -84.3 -119.2
C 47.3 64.8 -140.4
C -43.5 148.8 -50.9
C -25.5 110.2 94.5
O -121.2 183.4 175.3
C -70.8 283.0 248.1
F -5.5 373.9 174.1
F -169.9 344.2 310.5
F 16.6 240.5 340.4
C -50.8 -37.4 116.9
C 40.9 -120.9 27.7
H 123.5 -404.7 -281.0
H -36.5 -345.6 -234.0
H 86.6 -380.7 -109.9
H -80.0 -107.7 -149.7
H 31.0 90.7 -245.1
H 152.1 86.6 -118.0
H -22.6 254.9 -63.9
H -148.1 132.2 -77.7
H 75.3 135.6 128.0
H -35.2 -61.6 222.0
H -155.4 -58.1 93.5
H 145.5 -103.8 54.7
H 20.7 -226.7 43.7

CC(=O)O/C=C/C=C\C=C\P(C)C:

28
CC(=O)O/C=C/C=C\C=C\P(C)C
C -202.8 54.6 583.2
C -162.6 153.9 478.8
O -165.1 273.3 489.6
O -121.0 89.1 366.1
C -79.0 167.4 261.0
C -40.8 109.3 146.9
C 4.4 188.3 34.6
C 43.4 140.8 -85.6
C 46.6 1.3 -124.4
C 85.6 -41.2 -246.0
P 87.0 -216.7 -290.4
C 257.0 -228.1 -360.0
C -5.8 -207.5 -449.0
H -238.8 107.2 670.8
H -117.1 -7.3 609.1
H -280.0 -11.0 543.8
H -80.1 273.9 279.2
H -44.3 1.5 140.0
H 6.6 295.6 49.8
H 75.2 212.1 -160.7
H 15.5 -73.1 -52.0
H 116.9 32.3 -320.0
H 329.9 -221.6 -279.4
H 276.6 -149.0 -432.5
H 269.0 -324.7 -409.1
H 33.8 -130.0 -514.8
H 0.8 -303.7 -499.9
H -110.7 -186.9 -428.8